Conformers (calculated, gas phase, atoms numbered as in the SMILES, hydrogens last, from a machine-learned potential, ±0.1 kcal/mol):

NN[C@@H]1SO[C@H]2CCCC[C@@H]21:

conformer: shape | ΔE (kcal/mol)
1: H12-N1-N2-C3 40°; N1-N2-C3-S4 -56°; O5 on C6 equatorial; C3 on C11 equatorial | 0.00
2: H12-N1-N2-C3 164°; N1-N2-C3-S4 55°; O5 on C6 equatorial; C3 on C11 equatorial | 0.17
3: H12-N1-N2-C3 -31°; N1-N2-C3-S4 -169°; O5 on C6 equatorial; C3 on C11 equatorial | 2.68
4: H12-N1-N2-C3 37°; N1-N2-C3-S4 66°; O5 on C6 equatorial; C3 on C11 equatorial | 3.22
5: H12-N1-N2-C3 75°; N1-N2-C3-S4 -66°; O5 on C6 equatorial; C3 on C11 equatorial | 4.01

NN[C@@H]1c2nn[nH]c2C[C@@H]1C=O:

1: H13-N1-N2-C3 -85°; N1-N2-C3-C4 50°; C9-C10-C11-O12 11° | 0.00
2: H13-N1-N2-C3 -84°; N1-N2-C3-C4 -62°; C9-C10-C11-O12 -2° | 0.86
3: H13-N1-N2-C3 -154°; N1-N2-C3-C4 -170°; C9-C10-C11-O12 -7° | 1.17
4: H13-N1-N2-C3 -82°; N1-N2-C3-C4 46°; C9-C10-C11-O12 128° | 1.34
5: H13-N1-N2-C3 81°; N1-N2-C3-C4 -170°; C9-C10-C11-O12 111° | 2.44